## Bonds broken and formed, calculated (isolated molecules, 298.15 K, bond dissociation enthalpies in kJ/mol, from a machine-learned potential, ±2 kJ/mol)

N#CN1CC(O)CC1=O + chloromethane (CCl) -> methanol (CO) + N#CN1CC(Cl)CC1=O; broken O-C in N#CN1CC(O)CC1=O 391, C-Cl in chloromethane (CCl) 350; formed O-C in methanol (CO) 384, C-Cl in N#CN1CC(Cl)CC1=O 339; ΔH 741 - 723 = 18 kJ/mol

CSC(N)NC(=O)c1ccccc1 + hydrogen sulfide (S) -> CSC(N)S + carbamoylbenzene (NC(=O)c1ccccc1); broken C-N in CSC(N)NC(=O)c1ccccc1 365, S-H in hydrogen sulfide (S) 380; formed C-S in CSC(N)S 272, N-H in carbamoylbenzene (NC(=O)c1ccccc1) 462; ΔH 745 - 734 = 11 kJ/mol

COCNS(=O)(=O)c1cccc(C#N)c1 + hydrogen sulfide (S) -> COCNS(=O)(=O)c1cccc(S)c1 + hydrogen cyanide (C#N); broken C-C in COCNS(=O)(=O)c1cccc(C#N)c1 558, S-H in hydrogen sulfide (S) 380; formed C-S in COCNS(=O)(=O)c1cccc(S)c1 368, C-H in hydrogen cyanide (C#N) 528; ΔH 938 - 896 = 42 kJ/mol